Conformers (calculated, gas phase, atoms numbered as in the SMILES, hydrogens last, machine-learned potential, ±0.1 kcal/mol):

CC(=O)C[C@](N)(O)C(=O)O

conformer: shape | ΔE (kcal/mol)
- 1: C1-C2-C4-C5 -129°; C2-C4-C5-N6 62°; C4-C5-N6-H16 77°; C4-C5-O7-H18 38°; C4-C5-C8-O9 -68°; hydrogen bond O7-H···O3 1.84 Å; hydrogen bond O10-H···O7 1.89 Å | 0.00
- 2: C1-C2-C4-C5 151°; C2-C4-C5-N6 -47°; C4-C5-N6-H16 75°; C4-C5-O7-H18 -130°; C4-C5-C8-O9 126°; hydrogen bond O7-H···O9 1.92 Å; hydrogen bond O10-H···O3 1.69 Å | 0.77
- 3: C1-C2-C4-C5 112°; C2-C4-C5-N6 61°; C4-C5-N6-H16 92°; C4-C5-O7-H18 145°; C4-C5-C8-O9 -79°; hydrogen bond N6-H···O3 2.14 Å; hydrogen bond O10-H···O7 1.93 Å | 1.20
- 4: C1-C2-C4-C5 -167°; C2-C4-C5-N6 65°; C4-C5-N6-H16 -66°; C4-C5-O7-H18 61°; C4-C5-C8-O9 -42°; hydrogen bond O7-H···O3 2.04 Å; hydrogen bond O10-H···O7 1.88 Å | 1.37
- 5: C1-C2-C4-C5 135°; C2-C4-C5-N6 175°; C4-C5-N6-H16 41°; C4-C5-O7-H18 -37°; C4-C5-C8-O9 23°; hydrogen bond O7-H···O3 1.84 Å; hydrogen bond O10-H···N6 2.03 Å | 1.45

19
CC(=O)C[C@](N)(O)C(=O)O conformer 1, 0.00 kcal/mol
C -0.2713 2.7289 0.2910
C 0.5488 1.4781 0.2835
O 1.5091 1.3290 1.0165
C 0.1468 0.3773 -0.6796
C 0.0330 -0.9571 0.0624
N -1.0047 -0.8255 1.0725
O 1.2433 -1.3247 0.6687
C -0.3102 -2.0474 -0.9686
O -1.3745 -2.0701 -1.5245
O 0.6534 -2.9370 -1.2046
H -0.3662 3.1206 -0.7220
H 0.1714 3.4706 0.9475
H -1.2750 2.4752 0.6350
H -0.8051 0.5955 -1.1598
H 0.9130 0.3036 -1.4544
H -1.9110 -0.8886 0.6212
H -0.9316 -1.6088 1.7106
H 1.6448 -0.5087 1.0141
H 1.3860 -2.7108 -0.6093

19
CC(=O)C[C@](N)(O)C(=O)O conformer 2, 0.77 kcal/mol
C 0.0295 -2.2455 1.6417
C -0.1873 -1.3210 0.4853
O -0.3258 -1.7522 -0.6489
C -0.2345 0.1536 0.7951
C 0.2312 1.1066 -0.3094
N 1.4948 0.6186 -0.8490
O 0.4606 2.3421 0.2939
C -0.8184 1.3418 -1.4239
O -1.1469 2.4653 -1.7169
O -1.2920 0.2833 -2.0606
H 1.0575 -2.1273 1.9872
H -0.1426 -3.2738 1.3421
H -0.6206 -1.9705 2.4717
H 0.4079 0.3571 1.6514
H -1.2561 0.3975 1.1019
H 1.3621 -0.1817 -1.4543
H 1.9238 1.3594 -1.3886
H -0.0114 2.9881 -0.2540
H -0.9317 -0.5413 -1.6645

19
CC(=O)C[C@](N)(O)C(=O)O conformer 3, 1.20 kcal/mol
C -1.7859 0.6607 1.8558
C -1.2436 -0.4331 0.9858
O -1.1546 -1.5831 1.3643
C -0.7736 -0.0463 -0.4045
C 0.7522 -0.2020 -0.5064
N 1.2640 -1.5209 -0.2953
O 1.3060 0.6850 0.4704
C 1.1706 0.2654 -1.9119
O 1.0442 -0.4280 -2.8823
O 1.6380 1.5131 -1.9620
H -1.0164 1.4231 1.9803
H -2.6356 1.1355 1.3639
H -2.0847 0.2623 2.8199
H -1.0430 0.9856 -0.6289
H -1.2333 -0.7042 -1.1403
H 1.3425 -2.0021 -1.1815
H 0.6510 -2.0481 0.3156
H 2.0871 0.2262 0.7986
H 1.7151 1.8109 -1.0414

19
CC(=O)C[C@](N)(O)C(=O)O conformer 4, 1.37 kcal/mol
C -1.9682 2.1062 -0.2175
C -1.3729 0.7396 -0.0494
O -2.0577 -0.2672 -0.0916
C 0.1178 0.6762 0.1836
C 0.6863 -0.7286 0.0390
N 0.5333 -1.1775 -1.3205
O 0.1161 -1.6031 1.0135
C 2.1944 -0.6991 0.3471
O 2.9178 0.1724 -0.0389
O 2.6349 -1.7450 1.0556
H -1.6187 2.7708 0.5719
H -1.6255 2.5251 -1.1644
H -3.0516 2.0460 -0.2128
H 0.3068 1.0462 1.1946
H 0.6344 1.3472 -0.5010
H -0.4490 -1.2848 -1.5384
H 0.9817 -2.0740 -1.4551
H -0.8341 -1.6080 0.8416
H 1.8540 -2.2427 1.3426

CC(=O)C[C@](N)(O)C(C)(C)C

- 1: C1-C2-C4-C5 -173°; C2-C4-C5-N6 65°; C4-C5-N6-H17 -175°; C4-C5-O7-H19 60°; C4-C5-C8-C9 67°; hydrogen bond O7-H···O3 2.05 Å | 0.00
- 2: C1-C2-C4-C5 -120°; C2-C4-C5-N6 55°; C4-C5-N6-H17 80°; C4-C5-O7-H19 38°; C4-C5-C8-C9 180°; hydrogen bond O7-H···O3 1.89 Å | 1.93
- 3: C1-C2-C4-C5 147°; C2-C4-C5-N6 166°; C4-C5-N6-H17 -178°; C4-C5-O7-H19 -36°; C4-C5-C8-C9 -58°; hydrogen bond O7-H···O3 1.85 Å | 2.09
- 4: C1-C2-C4-C5 73°; C2-C4-C5-N6 38°; C4-C5-N6-H17 35°; C4-C5-O7-H19 96°; C4-C5-C8-C9 174° | 4.40

CC(=O)C[C@](N)(O)CC#N

- 1: C1-C2-C4-C5 160°; C2-C4-C5-N6 -180°; C4-C5-N6-H16 -177°; C4-C5-O7-H18 -52°; C4-C5-C8-C9 -50°; hydrogen bond O7-H···O3 1.98 Å | 0.00
- 2: C1-C2-C4-C5 -171°; C2-C4-C5-N6 66°; C4-C5-N6-H16 -179°; C4-C5-O7-H18 61°; C4-C5-C8-C9 -56°; hydrogen bond O7-H···O3 2.07 Å | 0.03
- 3: C1-C2-C4-C5 -171°; C2-C4-C5-N6 65°; C4-C5-N6-H16 -65°; C4-C5-O7-H18 63°; C4-C5-C8-C9 -175°; hydrogen bond O7-H···O3 2.10 Å | 0.43
- 4: C1-C2-C4-C5 -127°; C2-C4-C5-N6 59°; C4-C5-N6-H16 -168°; C4-C5-O7-H18 41°; C4-C5-C8-C9 -64°; hydrogen bond O7-H···O3 1.90 Å | 0.81
- 5: C1-C2-C4-C5 171°; C2-C4-C5-N6 176°; C4-C5-N6-H16 179°; C4-C5-O7-H18 -56°; C4-C5-C8-C9 -175°; hydrogen bond O7-H···O3 2.01 Å | 0.93

CC(=O)C[C@](N)(O)CC(=O)O

- 1: C1-C2-C4-C5 148°; C2-C4-C5-N6 -179°; C4-C5-N6-H17 -167°; C4-C5-O7-H19 -51°; C4-C5-C8-C9 -51°; hydrogen bond O7-H···O3 1.94 Å; hydrogen bond O11-H···N6 1.84 Å | 0.00
- 2: C1-C2-C4-C5 -102°; C2-C4-C5-N6 173°; C4-C5-N6-H17 -177°; C4-C5-O7-H19 -177°; C4-C5-C8-C9 175°; hydrogen bond O7-H···O10 2.05 Å | 0.83
- 3: C1-C2-C4-C5 104°; C2-C4-C5-N6 -64°; C4-C5-N6-H17 -179°; C4-C5-O7-H19 -68°; C4-C5-C8-C9 62°; hydrogen bond O7-H···O10 2.02 Å | 1.41
- 4: C1-C2-C4-C5 158°; C2-C4-C5-N6 175°; C4-C5-N6-H17 175°; C4-C5-O7-H19 -47°; C4-C5-C8-C9 -178°; hydrogen bond O7-H···O3 1.87 Å; hydrogen bond O11-H···O7 1.78 Å | 1.88
- 5: C1-C2-C4-C5 157°; C2-C4-C5-N6 -179°; C4-C5-N6-H17 177°; C4-C5-O7-H19 -53°; C4-C5-C8-C9 -67°; hydrogen bond O7-H···O3 1.98 Å | 1.93